## Computed electron affinities of radicals (isolated molecules, 298.15 K, from a machine-learned potential, ±0.4 kcal/mol)

| radical | anion | electron affinity (kcal/mol) |
| --- | --- | --- |
| [O]B(O)C=CCCl | [O-]B(O)C=CCCl | 80.2 |